Bonds broken and formed, computed (isolated molecules, 298.15 K, bond dissociation enthalpies in kJ/mol, machine-learned potential, ±2 kJ/mol)

CC(C)CN=C=N + BrBr -> CC(Br)CN=C=N + CBr
Broken: C-C in CC(C)CN=C=N 376.0, Br-Br in BrBr 192.5
Formed: C-Br in CC(Br)CN=C=N 302.4, C-Br in CBr 293.5
ΔH = 568.5 - 595.9 = -27.4 kJ/mol